Calculated isomers (isolated molecules, 298.15 K)

C12H11NO (±0.2 kcal/mol):

isomer	relative enthalpy (kcal/mol)
N#CCCC(=O)/C=C\c1ccccc1	3.7
N#CCCC(=O)/C=C/c1ccccc1	0.0

C17H29N5 (±0.3 kcal/mol):

isomer	relative enthalpy (kcal/mol)
CN(C)[C@]1(/N=C\c2ccnnc2)C[C@H](N)C[C@H](C(C)(C)C)C1	8.7
CN(C)[C@]1(/N=C/c2ccnnc2)C[C@@H](N)C[C@H](C(C)(C)C)C1	1.6
CN(C)[C@]1(/N=C/c2ccnnc2)C[C@H](N)C[C@@H](C(C)(C)C)C1	0.7
CN(C)[C@]1(/N=C/c2ccnnc2)C[C@@H](N)C[C@@H](C(C)(C)C)C1	0.0

C16H17NO (±0.8 kcal/mol):

isomer	relative enthalpy (kcal/mol)
C(=C\[C@H]1CCCc2ncoc2C1)/c1ccccc1	30.2
C(=C\[C@H]1CNCOC1)/c1ccc2ccccc2c1	29.3
C(=C\[C@H]1CCCCO1)/c1cccc2cnccc12	28.9
c1cncc(Oc2cccc3c2CCCCC3)c1	21.7
CCC(=O)c1ccncc1[C@H](C)c1ccccc1	16.3
O=C(C[C@H]1CCCN1)c1ccc2ccccc2c1	11.8
CCc1cccc(C(=O)Cc2ccccc2N)c1	6.0
CC(C)c1cccc(NC(=O)c2ccccc2)c1	0.0